Reaction enthalpies from bond strengths, calculated (gas phase, 298.15 K, bond dissociation enthalpies in kcal/mol, from a machine-learned potential, ±0.5 kcal/mol)

O=CC1CCN(F)CC1 + chloromethane, CCl → CC1CCN(F)CC1 + O=CCl; broken C-C in O=CC1CCN(F)CC1 82.2, C-Cl in chloromethane, CCl 83.6; formed C-C in CC1CCN(F)CC1 89.6, C-Cl in O=CCl 82.9; ΔH 165.8 - 172.5 = -6.7 kcal/mol